# Bonds broken and formed, computed (isolated molecules, 298.15 K, bond dissociation enthalpies in kJ/mol, ±3 kJ/mol)

COc1cccc(C(=O)OCN)c1 + chlorine (ClCl) -> NCl + COc1cccc(C(=O)OCCl)c1; broken N-C in COc1cccc(C(=O)OCN)c1 378, Cl-Cl in chlorine (ClCl) 242; formed N-Cl in NCl 256, C-Cl in COc1cccc(C(=O)OCCl)c1 344; ΔH 620 - 600 = 20 kJ/mol